## Bond dissociation enthalpy by substituent (computed, isolated molecules, 298.15 K, ±0.5 kcal/mol)

substituent: molecule | product | bond dissociation enthalpy (kcal/mol)
dimethylamino: CN(C)c1ccc(Cl)[nH]1 | CN(C)c1c[c]c(Cl)[nH]1 + [H] | 120.2
cyclopropyl: Clc1ccc(C2CC2)[nH]1 | Clc1[c]cc(C2CC2)[nH]1 + [H] | 120.5
tert-butyl: CC(C)(C)c1ccc(Cl)[nH]1 | CC(C)(C)c1c[c]c(Cl)[nH]1 + [H] | 120.5
4-aminophenyl: Nc1ccc(-c2ccc(Cl)[nH]2)cc1 | Nc1ccc(-c2c[c]c(Cl)[nH]2)cc1 + [H] | 120.6
H: Clc1ccc[nH]1 | Clc1[c]cc[nH]1 + [H] | 120.7
phenyl: Clc1ccc(-c2ccccc2)[nH]1 | Clc1[c]cc(-c2ccccc2)[nH]1 + [H] | 120.7
hydroxymethyl: OCc1ccc(Cl)[nH]1 | OCc1c[c]c(Cl)[nH]1 + [H] | 120.7
methoxycarbonyl: COC(=O)c1ccc(Cl)[nH]1 | COC(=O)c1c[c]c(Cl)[nH]1 + [H] | 120.9

tert-butyl: CC(C)CC(=O)CC(C)(C)C | [CH2]C(C)C + CC(C)(C)C[C]=O | 83.1
cyclopropyl: CC(C)CC(=O)CC1CC1 | [CH2]C(C)C + O=[C]CC1CC1 | 84.0
vinyl: C=CCC(=O)CC(C)C | C=CC[C]=O + [CH2]C(C)C | 84.2
chloro: CC(C)CC(=O)CCl | [CH2]C(C)C + O=[C]CCl | 84.5
methoxycarbonyl: COC(=O)CC(=O)CC(C)C | COC(=O)C[C]=O + [CH2]C(C)C | 85.3
4-(trifluoromethyl)phenyl: CC(C)CC(=O)Cc1ccc(C(F)(F)F)cc1 | [CH2]C(C)C + O=[C]Cc1ccc(C(F)(F)F)cc1 | 85.4
hydroxy: CC(C)CC(=O)CO | [CH2]C(C)C + O=[C]CO | 87.2
methylsulfonyl: CC(C)CC(=O)CS(C)(=O)=O | [CH2]C(C)C + CS(=O)(=O)C[C]=O | 88.3

isopropyl: CC(C)CCc1cccc(C(C)C)c1 | CC(C)CCc1[c]c(C(C)C)ccc1 + [H] | 111.5
dimethylamino: CC(C)c1cccc(CCN(C)C)c1 | CC(C)c1[c]c(CCN(C)C)ccc1 + [H] | 111.8
methyl: CCCc1cccc(C(C)C)c1 | CCCc1[c]c(C(C)C)ccc1 + [H] | 111.8
ethynyl: C#CCCc1cccc(C(C)C)c1 | C#CCCc1[c]c(C(C)C)ccc1 + [H] | 111.8
formyl: CC(C)c1cccc(CCC=O)c1 | CC(C)c1[c]c(CCC=O)ccc1 + [H] | 111.9
methoxy: COCCc1cccc(C(C)C)c1 | COCCc1[c]c(C(C)C)ccc1 + [H] | 111.9
acetamido: CC(=O)NCCc1cccc(C(C)C)c1 | CC(=O)NCCc1[c]c(C(C)C)ccc1 + [H] | 111.9
methylsulfonyl: CC(C)c1cccc(CCS(C)(=O)=O)c1 | CC(C)c1[c]c(CCS(C)(=O)=O)ccc1 + [H] | 112.1